**Tautomers, calculated (gas phase, 298.15 K, ±0.4 kcal/mol)**

| tautomer A | tautomer B | ΔH (A to B) (kcal/mol) | ΔG (A to B) (kcal/mol) | B at equilibrium (%) |
| --- | --- | --- | --- | --- |
| C=CCC(=O)CBr | C=CC=C(O)CBr | 3.3 | 3.8 | <1 |
| C=CCC(=O)CBr | C=CCC(O)=CBr | 6.8 | 7.2 | <1 |
| C=CCC(=O)CBr | CC=CC(O)=CBr | 1.5 | 2.0 | 3 |
| C=CCC(=O)CBr | CC=CC(=O)CBr | -4.5 | -4.7 | >99 |
| C#Cc1cc(O)no1 | C#Cc1cc(=O)[nH]o1 | 5.1 | 5.1 | <1 |
| CC(=O)C1CCN(c2ccccc2)CC1 | C=C(O)C1CCN(c2ccccc2)CC1 | 11.1 | 11.7 | <1 |
| CC(=O)C1CCN(c2ccccc2)CC1 | CC(O)=C1CCN(c2ccccc2)CC1 | 13.7 | 13.4 | <1 |
| C=Cc1cc(CC)[nH]n1 | C=Cc1cc(CC)n[nH]1 | 0.2 | 0.0 | 48 |
| C=Cc1cc(CC)[nH]n1 | CC=C1C=C(CC)N=N1 | 18.6 | 18.5 | <1 |